# Geometry (calculated, gas phase, Å, at the energy minimum)

## NN[C@]1([C@@H](O)C(=O)[C@@H]2CCCCNCC2)CCN1, C12H24N4O2

Rotational constants (GHz): 0.740, 0.261, 0.224

42
C12H24N4O2
N -2.136 2.280 -1.050
N -0.881 1.910 -0.475
C -0.922 2.091 0.960
C 0.459 1.694 1.523
O 0.613 2.208 2.818
C 0.651 0.179 1.564
O 0.734 -0.347 2.658
C 0.756 -0.620 0.288
C -0.529 -1.456 0.174
C -0.559 -2.459 -0.980
C -0.082 -1.872 -2.314
C 1.196 -2.531 -2.835
N 2.155 -2.830 -1.779
C 2.708 -1.688 -1.059
C 2.072 -1.416 0.308
C -2.122 1.464 1.698
C -2.390 2.861 2.284
N -1.359 3.443 1.384
H -2.125 1.980 -2.013
H -2.251 3.287 -1.010
H -0.150 2.529 -0.821
H 1.234 2.114 0.868
H 0.709 1.428 3.386
H 0.787 0.092 -0.536
H -0.671 -1.987 1.118
H -1.362 -0.758 0.065
H -1.580 -2.830 -1.071
H 0.069 -3.313 -0.730
H 0.077 -0.797 -2.211
H -0.846 -1.980 -3.084
H 1.626 -1.890 -3.618
H 0.942 -3.485 -3.300
H 2.906 -3.377 -2.170
H 3.763 -1.899 -0.880
H 2.672 -0.771 -1.666
H 1.937 -2.360 0.838
H 2.804 -0.842 0.883
H -1.863 0.693 2.420
H -2.885 1.108 1.015
H -2.134 2.939 3.339
H -3.383 3.271 2.111
H -0.640 3.939 1.896

## O[C@@H]1C=C[C@H](C2CC2)C=C1, C9H12O

Rotational constants (GHz): 3.292, 0.770, 0.692

22
C9H12O
O -0.628 1.453 -3.222
C -1.322 0.945 -2.076
C -1.003 1.762 -0.863
C -0.544 1.244 0.277
C -0.305 -0.219 0.495
C 1.098 -0.467 1.010
C 1.382 -0.299 2.474
C 1.362 -1.675 1.860
C -0.568 -1.025 -0.741
C -1.025 -0.510 -1.883
H 0.312 1.370 -3.037
H -2.374 1.073 -2.340
H -1.144 2.831 -0.963
H -0.313 1.897 1.111
H -0.987 -0.565 1.283
H 1.885 -0.173 0.327
H 0.553 -0.025 3.111
H 2.336 0.111 2.768
H 2.302 -2.190 1.742
H 0.519 -2.311 2.090
H -0.355 -2.086 -0.676
H -1.182 -1.143 -2.747

## OCCc1nccc(OC(F)(F)F)n1, C7H7F3N2O2

Rotational constants (GHz): 1.550, 0.361, 0.312

21
C7H7F3N2O2
O 3.372 0.418 -1.259
C 3.024 0.600 0.097
C 1.596 1.087 0.276
C 0.550 0.086 -0.121
N 0.908 -0.947 -0.878
C -0.061 -1.812 -1.216
C -1.369 -1.660 -0.817
C -1.615 -0.538 -0.030
O -2.909 -0.372 0.378
C -3.241 0.675 1.193
F -2.595 0.639 2.346
F -4.535 0.551 1.434
F -3.032 1.847 0.619
N -0.697 0.326 0.322
H 2.786 -0.277 -1.579
H 3.706 1.347 0.496
H 3.171 -0.325 0.664
H 1.412 1.367 1.314
H 1.444 1.987 -0.325
H 0.238 -2.651 -1.829
H -2.154 -2.349 -1.085

## C=C[C@H](O/C=C\CC(C)=O)C(=O)OC, C10H14O4

Rotational constants (GHz): 1.184, 0.361, 0.308

28
C10H14O4
C 2.215 0.495 -1.861
C 1.561 -0.662 -1.881
C 0.220 -0.872 -1.241
O -0.230 0.321 -0.657
C -1.573 0.343 -0.385
C -2.046 0.880 0.736
C -1.178 1.415 1.835
C -1.027 2.922 1.703
C -0.069 3.408 0.646
O -1.652 3.684 2.407
C 0.332 -1.965 -0.178
O 0.299 -1.780 1.007
O 0.493 -3.159 -0.762
C 0.670 -4.248 0.157
H 1.799 1.366 -1.377
H 3.181 0.586 -2.336
H 1.980 -1.536 -2.361
H -0.492 -1.224 -1.997
H -2.211 -0.061 -1.164
H -3.120 0.952 0.840
H -0.200 0.937 1.773
H -1.627 1.211 2.805
H 0.948 3.159 0.953
H -0.163 4.482 0.525
H -0.252 2.895 -0.297
H 1.566 -4.092 0.751
H 0.764 -5.135 -0.458
H -0.189 -4.323 0.817

## CSCNCc1ccccc1, C9H13NS

Rotational constants (GHz): 2.351, 0.480, 0.433

24
C9H13NS
C -3.755 -0.472 -1.451
S -2.240 -1.393 -1.141
C -1.048 -0.076 -1.462
N -1.170 1.026 -0.526
C -0.703 0.727 0.829
C 0.738 0.285 0.915
C 1.768 1.224 0.843
C 3.098 0.825 0.867
C 3.417 -0.527 0.964
C 2.400 -1.471 1.040
C 1.068 -1.065 1.016
H -4.588 -1.108 -1.164
H -3.762 0.434 -0.852
H -3.842 -0.222 -2.507
H -0.073 -0.575 -1.441
H -1.214 0.309 -2.468
H -0.669 1.825 -0.893
H -0.853 1.625 1.427
H -1.349 -0.052 1.233
H 1.523 2.278 0.775
H 3.886 1.564 0.816
H 4.451 -0.840 0.985
H 2.641 -2.521 1.119
H 0.275 -1.800 1.076

## O=C(N[C@H]1CCCCO1)c1cccc2ccccc12, C16H17NO2

Rotational constants (GHz): 0.745, 0.219, 0.184

36
C16H17NO2
O -0.031 0.034 2.644
C 0.413 -0.184 1.533
N 0.497 0.780 0.561
C -0.301 1.962 0.620
C 0.374 3.133 -0.069
C -0.552 4.346 -0.068
C -1.912 3.968 -0.644
C -2.453 2.748 0.077
O -1.543 1.659 -0.009
C 0.987 -1.512 1.144
C 1.967 -2.040 1.949
C 2.587 -3.263 1.623
C 2.205 -3.946 0.499
C 1.172 -3.451 -0.334
C 0.741 -4.176 -1.473
C -0.287 -3.714 -2.251
C -0.941 -2.509 -1.912
C -0.544 -1.780 -0.821
C 0.539 -2.220 -0.011
H 0.795 0.481 -0.352
H -0.479 2.180 1.677
H 1.313 3.352 0.437
H 0.605 2.840 -1.097
H -0.681 4.694 0.960
H -0.105 5.166 -0.629
H -1.815 3.734 -1.706
H -2.619 4.794 -0.549
H -2.638 2.983 1.133
H -3.382 2.396 -0.364
H 2.261 -1.497 2.837
H 3.367 -3.654 2.261
H 2.680 -4.882 0.236
H 1.236 -5.108 -1.711
H -0.610 -4.276 -3.116
H -1.771 -2.164 -2.512
H -1.074 -0.873 -0.564